# Geometry, calculated (isolated molecules, Å, at the energy minimum)

19
C7H8N2O2
O -0.404 -1.788 -0.903
C -0.858 1.716 2.149
C 0.186 -0.684 -1.395
H 0.676 1.128 3.643
C 0.633 -0.686 -2.810
C -0.558 0.243 2.026
C -0.346 -0.328 0.691
H 0.675 -1.899 -4.437
N -0.741 -1.551 0.430
H -1.567 2.011 2.907
H -0.047 -2.618 -3.025
C 0.473 1.192 2.586
N 0.390 -1.837 -3.477
H -1.047 -0.424 2.719
H -0.903 2.286 1.233
C 0.259 0.279 -0.449
H 0.679 1.261 -0.561
H 1.330 1.407 1.966
O 1.170 0.291 -3.294
SMILES: NC(=O)c1cc(C2CC2)no1

16
C5H6N2O3
H -0.076 0.010 1.640
C -1.734 -2.179 0.495
N 0.378 -0.160 -1.617
H 1.802 3.263 0.671
H -2.840 -3.585 -0.001
N 1.096 2.561 0.499
C 1.628 1.515 -0.370
O -2.235 -2.982 -0.452
C -0.785 -1.190 -0.044
C 0.652 0.389 -0.458
O -2.017 -2.245 1.663
O -0.532 -1.173 -1.365
H 2.547 1.142 0.084
H 0.320 3.028 0.048
C -0.074 -0.229 0.594
H 1.870 1.835 -1.386
SMILES: NCc1cc(C(=O)O)on1

26
C11H12N2O
C -0.170 -2.502 -0.840
C 0.753 3.607 -0.814
C -0.266 2.520 -0.737
C -1.870 -0.743 -0.248
C -0.385 -1.844 1.459
H -0.863 -1.241 2.220
H 0.839 0.668 -0.093
H -0.482 -2.414 -1.873
H 1.322 -3.984 -1.258
H 2.037 -4.187 1.102
O -2.197 1.569 -0.851
N 1.505 3.668 0.438
C 1.249 -3.499 0.832
H 1.457 3.371 -1.614
C -1.315 0.623 -0.475
C -0.796 -1.726 0.133
H -2.628 -0.684 0.534
H 0.893 3.954 1.191
C -0.074 1.156 -0.381
H 0.238 4.532 -1.085
C 0.631 -2.726 1.809
H 0.938 -2.810 2.841
N -1.518 2.779 -1.011
H 2.232 4.368 0.371
C 0.846 -3.386 -0.494
H -2.378 -1.068 -1.157
SMILES: NCc1cc(Cc2ccccc2)on1

13
C4H5ClN2O
H -1.899 1.968 -1.215
N -1.042 1.553 -0.879
Cl 2.932 -1.027 2.364
N 0.547 -1.549 -0.548
H 0.481 0.879 1.685
H -2.070 -0.043 -0.047
H -1.402 -0.445 -1.628
O 1.635 -1.836 0.285
C 0.687 0.010 1.091
C 1.681 -0.894 1.233
C -0.003 -0.466 -0.057
H -0.332 1.737 -1.576
C -1.215 0.113 -0.707
SMILES: NCc1cc(Cl)on1

14
C4H6N2O2
C 0.877 -1.419 -0.449
N 2.292 -1.108 -0.276
H 2.519 -0.248 -0.757
H -1.156 0.499 -1.708
C -0.924 0.468 -0.660
H 0.684 -1.623 -1.500
C -1.452 1.275 0.381
H -2.545 2.623 1.084
N -0.958 0.983 1.554
O -0.062 -0.065 1.311
O -2.362 2.246 0.217
C -0.061 -0.346 -0.005
H 2.492 -0.954 0.703
H 0.659 -2.332 0.104
SMILES: NCc1cc(O)no1

20
C9H8N2O
H -2.267 -0.999 0.515
H 4.095 -2.132 -0.598
H -3.953 0.809 0.399
N 3.451 -2.561 0.044
H 0.816 1.831 -0.372
C -2.909 1.033 0.229
O 1.212 -2.747 0.496
N 0.033 -1.981 0.542
C 1.773 -0.704 -0.160
C -2.515 2.337 -0.058
C -0.616 0.293 0.078
C -1.969 0.015 0.296
H -0.858 3.629 -0.496
H 3.415 -3.562 -0.052
C -0.227 1.602 -0.208
C 2.214 -1.967 0.081
C -1.173 2.619 -0.275
H 2.345 0.137 -0.502
C 0.386 -0.779 0.151
H -3.251 3.127 -0.110
SMILES: Nc1cc(-c2ccccc2)no1